Distorted molecules, calculated positions (Å) and forces (kJ/mol/Å, ±0.9). Atoms in the order of the SMILES, hydrogens last

OCc1ccn[nH]1

Energy above the relaxed shape: 297.8 kJ/mol

13
positions, forces
O -2.300 0.077 1.006 64.2 108.7 -153.5
C -1.561 0.469 -0.233 179.5 180.7 121.6
C -0.051 0.030 -0.031 -6.9 229.7 -446.9
C 1.116 0.666 -0.680 -58.6 -320.4 359.0
C 2.154 -0.374 -0.220 -288.7 875.6 -429.1
N 1.666 -1.292 0.354 -238.1 -894.1 352.2
N 0.338 -1.245 0.256 -413.8 -43.3 260.1
H -1.899 0.519 1.766 1.8 -0.1 -37.8
H -1.503 1.696 -0.660 -42.2 -315.4 190.4
H -2.100 -0.017 -1.022 7.5 -55.0 -24.6
H 1.347 1.697 -0.906 -38.5 -12.7 -18.8
H 3.101 -0.232 -0.394 489.1 34.6 -48.9
H -0.453 -1.936 0.730 344.8 211.6 -123.5

NC(=O)/C=C\C(=O)CCO

Energy above the relaxed shape: 46.7 kJ/mol

19
positions, forces
N -2.824 -0.567 -0.311 304.8 105.4 118.9
C -2.658 0.332 -1.275 -129.3 78.7 -157.4
O -3.483 0.522 -2.182 31.8 -36.1 62.0
C -1.487 1.219 -1.335 270.6 -63.7 115.8
C -0.222 1.109 -0.796 -67.7 27.4 24.2
C 0.389 0.127 0.187 -115.8 88.7 -212.7
O -0.268 -0.684 0.780 -85.7 -103.2 115.8
C 1.839 0.155 0.264 260.0 -17.8 -18.6
C 2.456 -0.917 1.176 -361.2 -157.8 -103.6
O 2.006 -0.762 2.502 183.0 33.6 21.5
H -2.031 -0.733 0.339 -97.9 -4.4 -58.5
H -3.609 -1.113 -0.365 -186.1 -145.4 -0.8
H -1.574 2.002 -2.052 -41.9 38.8 -30.7
H 0.495 1.882 -1.079 -23.4 -15.1 -12.6
H 2.312 0.093 -0.753 -62.3 0.3 62.3
H 2.153 1.119 0.638 1.5 49.2 11.9
H 3.491 -0.903 1.155 180.3 16.0 7.6
H 2.086 -1.936 0.752 77.1 135.9 68.5
H 1.087 -0.925 2.526 -138.0 -30.5 -13.3